Tautomeric equilibria, calculated (isolated molecules, 298.15 K, machine-learned potential, ±0.4 kcal/mol)

| tautomer A | tautomer B | ΔH (A to B) (kcal/mol) | ΔG (A to B) (kcal/mol) | B at equilibrium (%) |
| --- | --- | --- | --- | --- |
| CC1=COC(=CCO)N1 | Cc1coc(CCO)n1 | -24.2 | -24.0 | >99 |
| C=CCCCCCN=C(C)O | C=CCCCCCNC(C)=O | -13.1 | -13.1 | >99 |
| C=CCCCCCNC(=C)O | C=CCCCCCNC(C)=O | -24.5 | -24.7 | >99 |
| COc1cn[nH]n1 | COc1cnn[nH]1 | 6.2 | 6.1 | <1 |
| COc1c[nH]nn1 | COc1cnn[nH]1 | 1.9 | 1.9 | 4 |